Isomers of C14H17N3OS, computed (gas phase, 298.15 K, ±0.8 kcal/mol):

isomer,enthalpy above the lowest of these (kcal/mol)
c1cc2c(cc1/N=N/[C@]13COC[C@H]1SC3)NCCC2,63.8
O=C[C@]1(/N=C/c2ccccc2)CNC[C@H]2SCN[C@@H]21,41.8
CN(c1cnc2cccnc2c1)[C@H]1CC[C@H](S)CO1,27.3
c1cc(N[C@H]2C[C@H]3CCCN[C@H]3O2)c2scnc2c1,13.0
CCc1nsnc1NCc1cc(C(C)=O)ccc1C,11.2
O=C(N[C@H]1CCCCCS1)n1cnc2ccccc21,0.0